Calculated vibrations (gas phase, harmonic)

C=CN1CCO[C@H](NC(C)=O)C1, C8H14N2O2:

Vibrational wavenumbers, cm⁻¹: 37, 45, 64, 91, 112, 182, 223, 241, 277, 310, 361, 374, 382, 402, 487, 522, 559, 608, 634, 679, 716, 819, 830, 892, 920, 972, 998, 1005, 1016, 1038, 1061, 1093, 1102, 1132, 1166, 1191, 1205, 1237, 1264, 1284, 1319, 1323, 1339, 1369, 1379, 1403, 1407, 1419, 1439, 1466, 1481, 1489, 1492, 1498, 1504, 1546, 1683, 1743, 2965, 2968, 3020, 3025, 3060, 3093, 3112, 3125, 3146, 3149, 3168, 3178, 3266, 3657
Zero-point energy: 585 kJ/mol
Entropy at 298.15 K (vibrations below 60 cm^-1 counted as 60): 463.4 J/(mol K)
Rotational constants (GHz): 1.886, 0.504, 0.422

C=CN1CCO[C@H](OC)C1, C7H13NO2:

Vibrational wavenumbers, cm⁻¹: 80, 92, 125, 169, 205, 239, 276, 314, 328, 382, 414, 537, 556, 613, 706, 760, 794, 825, 866, 901, 952, 995, 1015, 1057, 1071, 1092, 1113, 1138, 1181, 1188, 1208, 1228, 1250, 1285, 1307, 1331, 1375, 1382, 1389, 1409, 1424, 1437, 1467, 1480, 1488, 1496, 1498, 1501, 1521, 1682, 2964, 2966, 3013, 3031, 3047, 3087, 3087, 3111, 3125, 3151, 3163, 3178, 3266
Zero-point energy: 528 kJ/mol
Entropy at 298.15 K (vibrations below 60 cm^-1 counted as 60): 406.9 J/(mol K)
Rotational constants (GHz): 2.451, 0.934, 0.770

C=CN1CCO[C@H](S(C)(=O)=O)C1, C7H13NO3S:

Vibrational wavenumbers, cm⁻¹: 46, 76, 118, 127, 180, 194, 228, 249, 265, 279, 319, 349, 384, 406, 490, 503, 537, 562, 610, 714, 766, 818, 831, 839, 898, 935, 972, 976, 996, 1003, 1029, 1093, 1098, 1126, 1163, 1187, 1191, 1245, 1253, 1276, 1312, 1330, 1348, 1359, 1373, 1383, 1392, 1415, 1430, 1456, 1465, 1466, 1492, 1500, 1505, 1684, 2976, 2999, 3019, 3019, 3066, 3095, 3110, 3129, 3169, 3169, 3180, 3189, 3267
Zero-point energy: 542 kJ/mol
Entropy at 298.15 K (vibrations below 60 cm^-1 counted as 60): 454.0 J/(mol K)
Rotational constants (GHz): 1.773, 0.494, 0.429

C=CN1CCO[C@H]([N+](=O)[O-])C1, C6H10N2O3:

Vibrational wavenumbers, cm⁻¹: 59, 66, 139, 158, 245, 262, 317, 330, 377, 410, 488, 516, 561, 624, 640, 715, 786, 833, 845, 864, 883, 954, 996, 1010, 1023, 1064, 1096, 1130, 1191, 1215, 1267, 1272, 1313, 1324, 1342, 1368, 1374, 1387, 1399, 1428, 1432, 1466, 1489, 1501, 1516, 1624, 1686, 2970, 2974, 3082, 3105, 3123, 3133, 3146, 3170, 3180, 3268
Zero-point energy: 449 kJ/mol
Entropy at 298.15 K (vibrations below 60 cm^-1 counted as 60): 409.9 J/(mol K)
Rotational constants (GHz): 1.910, 0.850, 0.701

CC(=O)[C@H]1CN(Br)CCO1, C6H10BrNO2:

Vibrational wavenumbers, cm⁻¹: 13, 110, 137, 148, 160, 242, 277, 296, 332, 390, 445, 476, 525, 563, 602, 697, 828, 882, 918, 939, 971, 996, 1061, 1089, 1101, 1138, 1152, 1194, 1224, 1253, 1292, 1301, 1309, 1368, 1372, 1392, 1401, 1412, 1466, 1475, 1489, 1498, 1505, 1775, 2985, 2997, 2998, 3020, 3055, 3109, 3123, 3128, 3141, 3172
Zero-point energy: 424 kJ/mol
Entropy at 298.15 K (vibrations below 60 cm^-1 counted as 60): 421.6 J/(mol K)
Rotational constants (GHz): 1.913, 0.479, 0.399

CC(=O)[C@H]1CN(C(C)(C)C)CCO1, C10H19NO2:

Vibrational wavenumbers, cm⁻¹: 18, 25, 112, 126, 130, 158, 207, 251, 252, 269, 295, 305, 307, 351, 363, 394, 444, 458, 471, 488, 505, 532, 597, 612, 750, 831, 838, 912, 928, 929, 943, 959, 970, 991, 1029, 1046, 1048, 1065, 1102, 1124, 1143, 1174, 1200, 1226, 1248, 1257, 1267, 1292, 1299, 1323, 1335, 1375, 1379, 1396, 1400, 1404, 1411, 1423, 1430, 1466, 1475, 1484, 1489, 1491, 1496, 1500, 1504, 1512, 1517, 1532, 1772, 2945, 2950, 2976, 3009, 3036, 3038, 3044, 3054, 3108, 3111, 3114, 3116, 3117, 3123, 3125, 3126, 3126, 3156, 3169
Zero-point energy: 746 kJ/mol
Entropy at 298.15 K (vibrations below 60 cm^-1 counted as 60): 484.8 J/(mol K)
Rotational constants (GHz): 1.428, 0.493, 0.409